Conformers, computed (gas phase, atoms numbered as in the SMILES, hydrogens last, machine-learned potential, ±0.4 kJ/mol):

F[C@H](Br)C[SiH3]

{"conformer": "1", "shape": "F1-C2-C4-Si5 -178°", "delta_e_kj_per_mol": 0.00}
{"conformer": "2", "shape": "F1-C2-C4-Si5 -57°", "delta_e_kj_per_mol": 1.38}

[N-]=[N+]=NCCc1ccc([N+](=O)[O-])cc1

{"conformer": "1", "shape": "N2-N3-C4-C5 -92°; N3-C4-C5-C6 63°; C4-C5-C6-C7 -94°; C8-C9-N10-O11 -1°", "delta_e_kj_per_mol": 0.00}
{"conformer": "2", "shape": "N2-N3-C4-C5 -170°; N3-C4-C5-C6 67°; C4-C5-C6-C7 90°; C8-C9-N10-O11 -180°", "delta_e_kj_per_mol": 2.24}
{"conformer": "3", "shape": "N2-N3-C4-C5 -172°; N3-C4-C5-C6 67°; C4-C5-C6-C7 -87°; C8-C9-N10-O11 0°", "delta_e_kj_per_mol": 2.29}
{"conformer": "4", "shape": "N2-N3-C4-C5 -70°; N3-C4-C5-C6 -178°; C4-C5-C6-C7 -95°; C8-C9-N10-O11 180°", "delta_e_kj_per_mol": 2.48}
{"conformer": "5", "shape": "N2-N3-C4-C5 179°; N3-C4-C5-C6 179°; C4-C5-C6-C7 -89°; C8-C9-N10-O11 180°", "delta_e_kj_per_mol": 3.28}

CC#C/C=C/COO

{"conformer": "1", "shape": "C4-C5-C6-O7 -115°; C5-C6-O7-O8 72°; C6-O7-O8-H16 -92°", "delta_e_kj_per_mol": 0.00}
{"conformer": "2", "shape": "C4-C5-C6-O7 -126°; C5-C6-O7-O8 66°; C6-O7-O8-H16 123°", "delta_e_kj_per_mol": 3.60}
{"conformer": "3", "shape": "C4-C5-C6-O7 18°; C5-C6-O7-O8 75°; C6-O7-O8-H16 -87°", "delta_e_kj_per_mol": 3.96}
{"conformer": "4", "shape": "C4-C5-C6-O7 -114°; C5-C6-O7-O8 -71°; C6-O7-O8-H16 116°", "delta_e_kj_per_mol": 4.21}
{"conformer": "5", "shape": "C4-C5-C6-O7 -119°; C5-C6-O7-O8 -177°; C6-O7-O8-H16 117°", "delta_e_kj_per_mol": 4.68}

C#C[C@](O)(Cc1ccc(N)cc1)OC

{"conformer": "1", "shape": "C2-C3-O4-H16 -167°; C2-C3-C5-C6 170°; C3-C5-C6-C7 -97°; C8-C9-N10-H21 -27°; C2-C3-O13-C14 -61°", "delta_e_kj_per_mol": 0.00}
{"conformer": "2", "shape": "C2-C3-O4-H16 18°; C2-C3-C5-C6 55°; C3-C5-C6-C7 80°; C8-C9-N10-H21 156°; C2-C3-O13-C14 -63°", "delta_e_kj_per_mol": 8.00}
{"conformer": "3", "shape": "C2-C3-O4-H16 -176°; C2-C3-C5-C6 -57°; C3-C5-C6-C7 -80°; C8-C9-N10-H21 27°; C2-C3-O13-C14 -53°", "delta_e_kj_per_mol": 8.10}
{"conformer": "4", "shape": "C2-C3-O4-H16 -177°; C2-C3-C5-C6 57°; C3-C5-C6-C7 -94°; C8-C9-N10-H21 -27°; C2-C3-O13-C14 -56°", "delta_e_kj_per_mol": 10.95}
{"conformer": "5", "shape": "C2-C3-O4-H16 31°; C2-C3-C5-C6 177°; C3-C5-C6-C7 -89°; C8-C9-N10-H21 -27°; C2-C3-O13-C14 -65°", "delta_e_kj_per_mol": 12.36}

O=C(/C=C/c1nnoc1C(=O)NCCO)Sc1ccccc1

{"conformer": "1", "shape": "O1-C2-C3-C4 -1°; C3-C4-C5-N6 1°; O8-C9-C10-O11 -180°; C9-C10-N12-C13 -176°; C10-N12-C13-C14 -64°; hydrogen bond O15-H···O11 1.91 Å", "delta_e_kj_per_mol": 0.00}
{"conformer": "2", "shape": "O1-C2-C3-C4 2°; C3-C4-C5-N6 2°; O8-C9-C10-O11 179°; C9-C10-N12-C13 -179°; C10-N12-C13-C14 81°", "delta_e_kj_per_mol": 6.19}
{"conformer": "3", "shape": "O1-C2-C3-C4 -8°; C3-C4-C5-N6 -1°; O8-C9-C10-O11 179°; C9-C10-N12-C13 180°; C10-N12-C13-C14 144°", "delta_e_kj_per_mol": 9.39}
{"conformer": "4", "shape": "O1-C2-C3-C4 -177°; C3-C4-C5-N6 1°; O8-C9-C10-O11 -178°; C9-C10-N12-C13 173°; C10-N12-C13-C14 -113°", "delta_e_kj_per_mol": 12.99}
{"conformer": "5", "shape": "O1-C2-C3-C4 2°; C3-C4-C5-N6 7°; O8-C9-C10-O11 33°; C9-C10-N12-C13 176°; C10-N12-C13-C14 -92°", "delta_e_kj_per_mol": 15.61}

O=C[C@H]1CCC[C@H](C(=O)O)O1

{"conformer": "1", "shape": "O1-C2-C3-C4 40°; C6-C7-C8-O9 -120°; C7-C8-O10-H21 179°; C2 on C3 equatorial; C8 on C7 axial", "delta_e_kj_per_mol": 0.00}
{"conformer": "2", "shape": "O1-C2-C3-C4 -125°; C6-C7-C8-O9 51°; C7-C8-O10-H21 1°; C2 on C3 axial; C8 on C7 equatorial; hydrogen bond O10-H···O11 1.90 Å", "delta_e_kj_per_mol": 3.04}
{"conformer": "3", "shape": "O1-C2-C3-C4 61°; C6-C7-C8-O9 28°; C7-C8-O10-H21 4°; C2 on C3 equatorial; C8 on C7 axial; hydrogen bond O10-H···O11 2.04 Å", "delta_e_kj_per_mol": 5.02}
{"conformer": "4", "shape": "O1-C2-C3-C4 25°; C6-C7-C8-O9 -111°; C7-C8-O10-H21 -178°; C2 on C3 axial; C8 on C7 equatorial", "delta_e_kj_per_mol": 8.10}
{"conformer": "5", "shape": "O1-C2-C3-C4 -121°; C6-C7-C8-O9 -107°; C7-C8-O10-H21 -178°; C2 on C3 axial; C8 on C7 equatorial", "delta_e_kj_per_mol": 11.07}